# Reaction thermochemistry, calculated (isolated molecules, 298.15 K, ±0.6 kcal/mol)

reaction: type, ΔH (kcal/mol), Gibbs energy of reaction (kcal/mol)
Cc1cccnc1 + ClCl → Cc1ccc(Cl)nc1 + Cl: chlorination of the aromatic ring, -30.8, -30.3
Cc1cccnc1 + ClCl → Cc1cncc(Cl)c1 + Cl: chlorination of the aromatic ring, -28.8, -28.3
Cc1cccnc1 + ClCl → ClCc1cccnc1 + Cl: chlorination of a saturated carbon, -26.6, -25.8
Cc1cccnc1 + O[N+](=O)[O-] → Cc1ccc([N+](=O)[O-])nc1 + O: nitration of the aromatic ring with nitric acid, -29.2, -28.0
Cc1cccnc1 + O[N+](=O)[O-] → Cc1cncc([N+](=O)[O-])c1 + O: nitration of the aromatic ring with nitric acid, -28.7, -27.5